# Bond lengths and angles, calculated (gas phase, atoms numbered as in the SMILES, hydrogens last)

## C#C[C@@]1(Sc2ccccc2CC)OSC[C@@H]1COCN

bond	length (Å)
C1#C2	1.205
C2-C3	1.456
C3-S4	1.847
S4-C5	1.771
C5:C6	1.396
C6:C7	1.388
C7:C8	1.390
C8:C9	1.389
C9:C10	1.396
C10-C11	1.504
C11-C12	1.528
C3-O13	1.415
O13-S14	1.689
S14-C15	1.815
C15-C16	1.528
C16-C17	1.513
C17-O18	1.410
O18-C19	1.424
C19-N20	1.431
C16-C3	1.539
C10:C5	1.403
C1-H21	1.062
C6-H22	1.081
C7-H23	1.081
C8-H24	1.081
C9-H25	1.083
C11-H26	1.091
C11-H27	1.089
C12-H28	1.090
C12-H29	1.090
C12-H30	1.090
C15-H31	1.089
C15-H32	1.086
C16-H33	1.091
C17-H34	1.097
C17-H35	1.095
C19-H36	1.093
C19-H37	1.086
N20-H38	1.009
N20-H39	1.010

angle	value (degrees)
C1-C2-C3	178.8
C2-C3-S4	110.3
C2-C3-O13	107.1
C2-C3-C16	113.2
S4-C3-O13	112.8
S4-C3-C16	108.4
O13-C3-C16	105.1
C3-S4-C5	100.1
S4-C5-C6	118.2
S4-C5-C10	120.9
C6-C5-C10	120.9
C5-C6-C7	120.3
C6-C7-C8	119.5
C7-C8-C9	120.0

## C#CC[C@@H]1C[N@@]1S

bond	length (Å)
C1#C2	1.205
C2-C3	1.462
C3-C4	1.508
C4-C5	1.485
C5-N6	1.465
N6-S7	1.706
N6-C4	1.456
C1-H8	1.061
C3-H9	1.090
C3-H10	1.091
C4-H11	1.084
C5-H12	1.082
C5-H13	1.082
S7-H14	1.350

angle	value (degrees)
C1-C2-C3	178.4
C2-C3-C4	111.5
C3-C4-C5	121.0
C3-C4-N6	115.9
C5-C4-N6	59.7
C4-C5-N6	59.2
C5-N6-S7	118.5
C5-N6-C4	61.1
S7-N6-C4	118.7

## C#CC[C@@H]1C[N@]1S

bond	length (Å)
C1#C2	1.205
C2-C3	1.462
C3-C4	1.509
C4-C5	1.482
C5-N6	1.467
N6-S7	1.726
N6-C4	1.469
C1-H8	1.062
C3-H9	1.091
C3-H10	1.091
C4-H11	1.083
C5-H12	1.081
C5-H13	1.084
S7-H14	1.336

angle	value (degrees)
C1-C2-C3	178.6
C2-C3-C4	110.9
C3-C4-C5	120.0
C3-C4-N6	120.8
C5-C4-N6	59.6
C4-C5-N6	59.8
C5-N6-S7	116.3
C5-N6-C4	60.6
S7-N6-C4	118.2